Conformers (calculated, gas phase, atoms numbered as in the SMILES, hydrogens last, machine-learned potential, ±0.1 kcal/mol)

C[Si](C)(C)CC(=O)C[Si](C)(C)C:

conformer: shape, ΔE (kcal/mol)
- 1: C1-Si2-C5-C6 64°; Si2-C5-C6-O7 -83°; C5-C6-C8-Si9 97°; C6-C8-Si9-C10 65°, 0.00
- 2: C1-Si2-C5-C6 -61°; Si2-C5-C6-O7 86°; C5-C6-C8-Si9 -95°; C6-C8-Si9-C10 178°, 0.06
- 3: C1-Si2-C5-C6 -177°; Si2-C5-C6-O7 93°; C5-C6-C8-Si9 146°; C6-C8-Si9-C10 -44°, 1.36
- 4: C1-Si2-C5-C6 171°; Si2-C5-C6-O7 24°; C5-C6-C8-Si9 94°; C6-C8-Si9-C10 62°, 1.48

CN(C)[C@@H]1C[C@@H]2CCN(C)[C@@]3(C)[C@@H]([C@@H]2C1)[N@@]3C:

- 1: C1-N2-C4-C5 173°, 0.00
- 2: C1-N2-C4-C5 -67°, 1.95
- 3: C1-N2-C4-C5 67°, 1.96

CN(C)[C@@H]1C[C@@H]2CCN(C)[C@@]3(C)[C@H]([C@@H]2C1)[N@]3C:

- 1: C1-N2-C4-C5 -60°, 0.00
- 2: C1-N2-C4-C5 -163°, 1.80
- 3: C1-N2-C4-C5 -60°, 2.49
- 4: C1-N2-C4-C5 -180°, 3.30
- 5: C1-N2-C4-C5 -164°, 4.35